Reaction energies (computed, gas phase, 298.15 K, ±3 kJ/mol)

reaction: heat of reaction (kJ/mol), ΔG (kJ/mol), log10 K
- COc1ncc(S)nc1Cl + hydrogen chloride (Cl) -> COc1cnc(S)cn1 + chlorine (ClCl): 120, 118, -20.7
- Sc1cnc(OCCl)cn1 + hydrogen chloride (Cl) -> COc1cnc(S)cn1 + chlorine (ClCl): 121, 118, -20.7
- CCCCc1ccc([N+](=O)[O-])c(Cl)c1 + water (O) -> CCCCc1cccc(Cl)c1 + nitric acid (O[N+](=O)[O-]): 100, 93, -16.4
- CC(Cl)CCc1cccc(Cl)c1 + hydrogen chloride (Cl) -> CCCCc1cccc(Cl)c1 + chlorine (ClCl): 138, 132, -23.0